**Geometry and vibrations, computed (isolated molecules, Å, at the energy minimum)**

C=C[C@H]1C(=O)OC[C@@H]1[C@H]1CO1, C8H10O3

21
C8H10O3
C -1.035 1.519 1.088
H -2.084 1.800 1.082
O -0.294 2.592 0.492
O 1.518 2.804 -0.804
H 1.401 0.277 0.532
H 0.823 -1.244 -3.214
C -0.725 0.275 0.252
C 0.683 0.578 -0.242
H 2.020 0.454 -1.962
H -0.462 -1.355 -1.897
C 0.060 -2.090 1.028
H -1.909 -1.204 1.360
C 0.453 -0.906 -2.258
H -0.278 -3.086 1.279
C -0.888 -0.979 1.065
H -0.694 1.389 2.116
H 0.923 -2.025 0.378
O 0.058 -1.162 2.120
H -1.406 0.236 -0.602
C 1.108 0.025 -1.566
C 0.727 2.102 -0.249

Vibrational wavenumbers, cm⁻¹: 76, 98, 114, 156, 167, 216, 233, 302, 397, 465, 516, 582, 613, 616, 653, 724, 809, 889, 902, 928, 941, 971, 1002, 1028, 1034, 1070, 1083, 1100, 1130, 1169, 1175, 1183, 1208, 1240, 1263, 1289, 1303, 1325, 1340, 1384, 1431, 1447, 1459, 1531, 1540, 1694, 1849, 3007, 3054, 3066, 3119, 3124, 3138, 3150, 3176, 3218, 3242
Zero-point energy: 107.1 kcal/mol
Entropy at 298.15 K (vibrations below 60 cm^-1 counted as 60): 410.8 J/(mol K)
Rotational constants (GHz): 1.590, 1.000, 0.718

C=C[C@H]1C(=O)OC[C@H]1CC(C)=O, C9H12O3

24
C9H12O3
H 2.749 1.179 2.167
C -0.691 -0.386 0.288
H 1.799 1.977 3.445
C -0.499 0.292 -2.210
O 0.593 -2.431 -2.273
O 0.182 -2.548 -0.075
H 0.005 -1.802 1.826
O -0.207 0.581 2.835
C -1.414 0.926 -2.940
H 0.515 1.383 -0.034
C -0.554 -1.780 0.897
H -1.526 -2.249 1.050
C 0.635 0.893 2.021
C 0.057 -1.987 -1.301
H -2.467 0.696 -2.843
H -1.855 -1.103 -1.365
C -0.832 -0.754 -1.198
H 1.850 2.638 1.792
C 1.833 1.727 2.390
H -1.578 0.116 0.666
H 0.551 0.525 -2.345
H -1.133 1.682 -3.658
C 0.532 0.472 0.569
H 1.455 -0.049 0.294

Vibrational wavenumbers, cm⁻¹: 35, 54, 67, 99, 107, 126, 185, 211, 227, 316, 334, 423, 439, 476, 533, 577, 595, 687, 709, 745, 833, 851, 878, 906, 947, 957, 980, 1006, 1017, 1027, 1039, 1105, 1144, 1176, 1191, 1208, 1224, 1240, 1248, 1306, 1318, 1332, 1361, 1396, 1398, 1419, 1458, 1468, 1475, 1486, 1532, 1696, 1772, 1846, 3023, 3034, 3045, 3066, 3068, 3112, 3115, 3147, 3157, 3165, 3167, 3242
Zero-point energy: 123.7 kcal/mol
Entropy at 298.15 K (vibrations below 60 cm^-1 counted as 60): 463.3 J/(mol K)
Rotational constants (GHz): 1.371, 0.623, 0.513

C=C[C@H]1C(=O)OC[C@H]1CO, C7H10O3

20
C7H10O3
C -0.895 0.072 -1.820
H 0.356 3.438 -0.767
C 1.470 -1.557 2.010
H 0.306 -1.845 -0.301
O 0.398 2.569 -1.167
H 1.827 -1.445 3.023
H 1.941 -2.314 1.397
C -1.573 -0.975 0.101
H 0.993 1.656 0.602
O -2.012 -0.399 -1.043
C 0.206 1.594 -0.152
H -1.188 1.004 -2.291
H 0.013 -0.067 2.182
H 1.216 0.120 -1.314
H -0.665 -0.672 -2.582
O -2.313 -1.438 0.917
C -0.050 -0.912 0.147
H -0.760 1.736 0.345
C 0.481 -0.802 1.538
C 0.250 0.237 -0.826

Vibrational wavenumbers, cm⁻¹: 62, 69, 124, 160, 198, 226, 254, 285, 358, 404, 472, 533, 584, 691, 718, 765, 833, 885, 942, 946, 1002, 1005, 1014, 1038, 1086, 1098, 1157, 1178, 1206, 1209, 1247, 1257, 1276, 1316, 1326, 1336, 1381, 1399, 1465, 1468, 1528, 1532, 1697, 1846, 3002, 3038, 3059, 3064, 3100, 3147, 3156, 3164, 3242, 3864
Zero-point energy: 103.5 kcal/mol
Entropy at 298.15 K (vibrations below 60 cm^-1 counted as 60): 410.4 J/(mol K)
Rotational constants (GHz): 1.653, 1.193, 0.809